A relaxed molecule, computed positions (Å). Atoms in the order of the SMILES, hydrogens last

atom x y z
O1 2.183 0.196 1.140
C2 1.103 0.246 0.212
C3 0.047 -0.806 0.535
C4 -0.508 -0.605 1.918
C5 -1.529 0.321 2.144
C6 -2.006 0.553 3.428
C7 -1.466 -0.135 4.510
C8 -0.449 -1.058 4.299
C9 0.026 -1.290 3.011
C10 1.755 0.047 -1.154
O11 2.782 1.006 -1.325
C12 0.763 0.192 -2.273
C13 0.374 1.460 -2.705
C14 -0.578 1.596 -3.709
C15 -1.153 0.469 -4.287
C16 -0.766 -0.796 -3.864
C17 0.192 -0.932 -2.864
H18 1.827 0.317 2.024
H19 0.647 1.243 0.227
H20 0.503 -1.794 0.454
H21 -0.752 -0.740 -0.203
H22 -1.956 0.855 1.305
H23 -2.801 1.269 3.585
H24 -1.838 0.044 5.509
H25 -0.027 -1.602 5.133
H26 0.813 -2.015 2.848
H27 2.177 -0.966 -1.173
H28 3.259 1.033 -0.489
H29 0.838 2.331 -2.266
H30 -0.868 2.583 -4.043
H31 -1.891 0.577 -5.070
H32 -1.200 -1.677 -4.317
H33 0.501 -1.919 -2.544

Bonds of each atom but hydrogen, with their lengths:
O1: C2 1.425, H18 0.961
C2: O1 1.425, C3 1.525, C10 1.527, H19 1.096
C3: C2 1.525, C4 1.504, H20 1.091, H21 1.090
C4: C3 1.504, C5 1.397, C9 1.396
C5: C4 1.397, C6 1.389, H22 1.082
C6: C5 1.389, C7 1.391, H23 1.081
C7: C6 1.391, C8 1.390, H24 1.081
C8: C7 1.390, C9 1.392, H25 1.081
C9: C4 1.396, C8 1.392, H26 1.082
C10: C2 1.527, O11 1.416, C12 1.502, H27 1.098
O11: C10 1.416, H28 0.963
C12: C10 1.502, C13 1.395, C17 1.392
C13: C12 1.395, C14 1.390, H29 1.080
C14: C13 1.390, C15 1.391, H30 1.082
C15: C14 1.391, C16 1.389, H31 1.081
C16: C15 1.389, C17 1.391, H32 1.082
C17: C12 1.392, C16 1.391, H33 1.083

Aromatic bonds: C4:C5, C4:C9, C5:C6, C6:C7, C7:C8, C8:C9, C12:C13, C12:C17, C13:C14, C14:C15, C15:C16, C16:C17

SMILES: O[C@H](Cc1ccccc1)[C@H](O)c1ccccc1